# Geometry (calculated, gas phase, Å, at the energy minimum)

## N#Cc1cccc2ccc(C(=O)O)cc12, C12H7NO2

22
N#Cc1cccc2ccc(C(=O)O)cc12
C 0.175 0.768 -1.840
C 0.043 -0.767 2.099
O -2.313 -2.123 2.885
H 3.273 2.128 -1.763
C 1.154 -0.103 1.659
H -0.016 -1.168 3.100
H 1.330 1.826 -3.281
O -3.243 -1.780 0.876
C 2.397 1.603 -1.410
H 3.197 1.235 0.533
C -1.041 -0.450 -0.046
H 2.006 0.035 2.311
H -3.948 -2.265 1.322
C 0.100 0.239 -0.519
C -2.243 -1.670 1.770
C 1.213 0.416 0.341
C 2.355 1.106 -0.133
C -0.938 0.602 -2.729
N -1.843 0.461 -3.438
C -1.065 -0.941 1.237
C 1.298 1.434 -2.275
H -1.893 -0.588 -0.698

Rotational constants (GHz): 1.023, 0.460, 0.318

## O=CN[C@@H](/C=N\O)c1n[nH]c(NO)n1, C5H8N6O3

22
O=CN[C@@H](/C=N\O)c1n[nH]c(NO)n1
C -0.325 0.209 -0.092
C 1.961 0.264 -1.088
N -0.884 0.098 1.093
H -2.609 -0.967 1.534
H 0.618 1.881 -0.976
O -4.026 -1.978 -0.269
N -0.938 -0.478 -1.099
H -3.074 -1.636 -1.973
N -2.832 -1.946 -1.040
O 2.540 3.254 -0.085
H -4.153 -2.918 -0.113
O 2.079 -1.190 0.573
N -1.929 -0.739 0.834
C 0.895 1.040 -0.339
C 2.181 2.665 0.917
H 2.477 2.972 1.929
C -1.935 -1.053 -0.466
N 2.551 -0.790 -0.686
H 1.153 1.098 1.760
H 2.584 -1.991 0.733
H 2.290 0.622 -2.053
N 1.377 1.584 0.909

Rotational constants (GHz): 1.494, 0.373, 0.342

## CCc1cc(S)c(C(C)(C)C)o1, C10H16OS

28
CCc1cc(S)c(C(C)(C)C)o1
H -4.157 -0.036 -3.067
H -2.977 -1.238 -1.233
H 2.904 -0.383 -0.509
H 1.302 3.354 -0.180
O -0.514 -0.650 -0.385
H 3.604 -0.632 1.096
C 1.311 -2.087 0.921
H 1.385 -2.381 -0.125
H 1.482 0.839 2.743
C 1.444 -0.573 1.087
H 0.377 -0.522 2.979
H -1.941 -1.074 -2.632
C -1.417 0.165 -1.006
C 1.347 -0.228 2.577
C -2.443 -0.507 -1.844
H 2.114 -2.573 1.474
H 2.938 0.946 0.658
C 0.352 0.132 0.326
C -3.423 0.483 -2.455
H 2.123 -0.761 3.128
H -3.956 1.032 -1.680
H -1.695 2.326 -1.024
C 2.808 -0.129 0.546
C -1.154 1.456 -0.698
H 0.359 -2.447 1.308
S 0.735 2.844 0.920
C -0.001 1.440 0.160
H -2.906 1.205 -3.086

Rotational constants (GHz): 1.125, 0.581, 0.421

## NCOC(=O)c1csnn1, C4H5N3O2S

15
NCOC(=O)c1csnn1
H -1.559 1.896 -0.613
O -0.280 0.271 -0.693
S 2.724 -1.806 2.378
C -0.259 0.012 0.608
H -0.633 1.777 -2.795
N -1.417 1.190 -2.550
H 0.578 -0.903 3.178
C -1.487 0.960 -1.159
C 0.980 -0.684 1.034
O -1.136 0.299 1.388
H -2.337 0.331 -0.912
C 1.224 -1.057 2.331
N 2.973 -1.605 0.712
H -1.353 0.329 -3.071
N 1.982 -1.009 0.163

Rotational constants (GHz): 3.438, 0.575, 0.496

## CP(C)/C(CC1CC1)=N/O, C7H14NOP

24
CP(C)/C(CC1CC1)=N/O
P 1.157 -0.133 -1.305
H -1.423 -0.711 -0.304
H -0.882 -0.445 -2.611
H 0.539 -0.295 -3.638
H -1.902 0.759 0.549
H 1.967 2.113 -1.859
H -2.002 -2.059 3.097
C -1.695 -1.906 2.074
C -1.106 0.022 0.441
C 0.045 0.108 -2.754
H -0.183 1.161 -2.918
C -0.233 -2.047 1.742
C 0.140 0.713 -0.044
H -0.622 -0.040 2.578
H 0.446 -2.296 2.542
C -0.875 -0.690 1.753
H 0.028 -2.463 0.780
H 0.186 3.127 1.695
H 2.980 0.815 -2.544
H -2.411 -2.231 1.332
C 2.417 1.141 -1.669
H 3.103 1.230 -0.829
N 0.584 1.815 0.433
O -0.257 2.310 1.458

Rotational constants (GHz): 1.531, 0.762, 0.609

## Nc1cc(C(=O)O)on1, C4H4N2O3

13
Nc1cc(C(=O)O)on1
N -2.050 1.159 1.526
C -0.761 -0.228 -0.120
H -2.727 0.429 1.672
C -0.886 0.735 0.919
H 3.028 -1.239 -2.079
H -1.885 1.696 2.363
N 0.272 1.273 1.227
C 0.564 -0.203 -0.398
C 1.322 -0.986 -1.390
O 0.808 -1.810 -2.100
H -1.516 -0.828 -0.591
O 1.206 0.682 0.376
O 2.624 -0.678 -1.405

Rotational constants (GHz): 4.735, 1.056, 0.865